Calculated conformers of C[Si](C)(C)N([C@H]1Cc2c(CO)ncnc2N1)[C@@H](CO)c1cnns1 (isolated molecules, atoms numbered as in the SMILES, hydrogens last, from a machine-learned potential, ±0.4 kJ/mol):

conformer: shape, ΔE (kJ/mol)
- 1: C1-Si2-N5-C6 -12°; Si2-N5-C6-C7 146°; C8-C9-C10-O11 -168°; C9-C10-O11-H39 -13°; Si2-N5-C17-C18 108°; hydrogen bond O11-H···N12 2.02 Å, 0.0
- 2: C1-Si2-N5-C6 82°; Si2-N5-C6-C7 144°; C8-C9-C10-O11 167°; C9-C10-O11-H39 13°; Si2-N5-C17-C18 -77°; hydrogen bond O11-H···N12 2.01 Å, 3.2
- 3: C1-Si2-N5-C6 -141°; Si2-N5-C6-C7 -56°; C8-C9-C10-O11 -178°; C9-C10-O11-H39 -2°; Si2-N5-C17-C18 116°; hydrogen bond O11-H···N12 1.99 Å, 3.6
- 4: C1-Si2-N5-C6 162°; Si2-N5-C6-C7 126°; C8-C9-C10-O11 -174°; C9-C10-O11-H39 -6°; Si2-N5-C17-C18 -75°; hydrogen bond O11-H···N12 1.99 Å, 6.8
- 5: C1-Si2-N5-C6 -78°; Si2-N5-C6-C7 -81°; C8-C9-C10-O11 41°; C9-C10-O11-H39 70°; Si2-N5-C17-C18 127°, 6.8